# Enthalpies of isomers, calculated (gas phase, 298.15 K)

## C4H6O2S (±0.17 kcal/mol)

| isomer | relative enthalpy (kcal/mol) |
| --- | --- |
| C/C(S)=C/C(=O)O | 0.0 |
| C/C(S)=C\C(=O)O | 3.4 |

## C12H25N4O7P (±0.3 kcal/mol)

| isomer | relative enthalpy (kcal/mol) |
| --- | --- |
| COC(=O)[C@](C)(OC(N)=O)[C@]1(OC)OCO[C@H]1N(NCN)P(C)C | 0.0 |
| COC(=O)[C@](C)(OC(N)=O)[C@@]1(OC)OCO[C@@H]1N(NCN)P(C)C | 0.3 |
| COC(=O)[C@](C)(OC(N)=O)[C@]1(OC)OCO[C@@H]1N(NCN)P(C)C | 4.3 |
| COC(=O)[C@](C)(OC(N)=O)[C@@]1(OC)OCO[C@H]1N(NCN)P(C)C | 4.3 |

## C18H31NO (±0.3 kcal/mol)

| isomer | relative enthalpy (kcal/mol) |
| --- | --- |
| CC(C)(C)[C@H]1C[C@H]1/C=C/N1CCCCC[C@H]2CCO[C@@H]21 | 0.0 |
| CC(C)(C)[C@H]1C[C@H]1/C=C/N1CCCCC[C@@H]2CCO[C@H]21 | 0.5 |
| CC(C)(C)[C@H]1C[C@H]1/C=C\N1CCCCC[C@H]2CCO[C@H]21 | 2.0 |
| CC(C)(C)[C@H]1C[C@H]1/C=C/N1CCCCC[C@@H]2CCO[C@@H]21 | 2.2 |

## C6H13NO3S (±0.5 kcal/mol)

| isomer | relative enthalpy (kcal/mol) |
| --- | --- |
| CC(C)(CC(N)=O)S(C)(=O)=O | 0.0 |
| CCC(=O)N(C)CS(C)(=O)=O | 15.1 |
| C/N=C(\CCO)CS(C)(=O)=O | 33.8 |

## C13H18OS (±0.2 kcal/mol)

| isomer | relative enthalpy (kcal/mol) |
| --- | --- |
| CS[C@@H]1CC[C@@H](Oc2ccccc2)CC1 | 0.0 |
| CS[C@@H]1CC[C@H](Oc2ccccc2)CC1 | 0.7 |

## C6H9NO2 (±0.19 kcal/mol)

| isomer | relative enthalpy (kcal/mol) |
| --- | --- |
| N#C[C@H]1CCC[C@H](O)O1 | 0.0 |
| N#C[C@H]1CCC[C@@H](O)O1 | 1.4 |

## C6H12O2S (±0.19 kcal/mol)

| isomer | relative enthalpy (kcal/mol) |
| --- | --- |
| C=C[C@H](CCO)[S@@](C)=O | 0.0 |
| C=C[C@H](CCO)[S@](C)=O | 0.6 |

## C4H9FO3 (±0.4 kcal/mol)

| isomer | relative enthalpy (kcal/mol) |
| --- | --- |
| OCCC(O)(O)CF | 0.0 |
| COC(O)(O)CCF | 0.5 |
| COC(O)(CF)OC | 15.6 |